Acidities of c1[nH]nnc1COC1CCCOC1, computed (isolated molecules, 298.15 K, machine-learned potential, ±0.6 kcal/mol)

| ion formed | atom | deprotonation enthalpy (kcal/mol) |
| --- | --- | --- |
| c1[n-]nnc1COC1CCCOC1 | N | 335.2 |